Geometry (computed, isolated molecules, Å, at the energy minimum)

**CC(=O)O[C@H]1CCC[C@H](S)N1, C7H13NO2S**

24
CC(=O)O[C@H]1CCC[C@H](S)N1 C7H13NO2S
C 0.5620 -3.4083 -0.7038
C 1.2316 -2.0787 -0.5229
O 2.3628 -1.8184 -0.8456
O 0.4030 -1.2018 0.0712
C 0.9548 0.1061 0.3368
C 0.8489 0.9589 -0.9200
C -0.6007 1.2973 -1.2432
C -1.2794 1.9328 -0.0338
C -1.1563 1.0004 1.1665
S -1.8775 1.8267 2.6059
N 0.2149 0.6041 1.4722
H 0.4376 -3.8766 0.2710
H 1.1763 -4.0388 -1.3360
H -0.4264 -3.2769 -1.1367
H 1.9952 -0.0150 0.6303
H 1.3379 0.4422 -1.7447
H 1.4090 1.8797 -0.7357
H -1.1363 0.3875 -1.5231
H -0.6465 1.9710 -2.0987
H -0.7979 2.8855 0.2063
H -2.3315 2.1355 -0.2370
H -1.7214 0.0896 0.9689
H -1.6703 0.8168 3.4587
H 0.7101 1.3804 1.8933

Rotational constants (GHz): 1.842, 0.521, 0.469

**N[C@H]1CO[C@@H](O)C1, C4H9NO2**

16
N[C@H]1CO[C@@H](O)C1 C4H9NO2
N 0.1883 1.2204 -1.0901
C -0.2658 -0.1583 -0.8608
C 0.9205 -1.0280 -0.4516
O 1.0007 -0.9842 0.9713
C -0.0326 -0.1642 1.4917
O 0.4089 1.1263 1.7805
C -1.1075 -0.1978 0.4088
H -0.5938 1.8063 -1.3547
H 0.8510 1.2516 -1.8539
H -0.7855 -0.5848 -1.7219
H 0.7718 -2.0637 -0.7613
H 1.8554 -0.6627 -0.8805
H -0.3402 -0.5994 2.4383
H 0.5908 1.5435 0.9260
H -1.8053 0.6322 0.4951
H -1.6567 -1.1374 0.4630

Rotational constants (GHz): 3.658, 2.849, 2.305